Geometry and vibrations, calculated (gas phase, Å, at the energy minimum)

C=CCC(=O)c1cc2c(c(S(N)(=O)=O)c1)C[C@H]2CCO, C14H17NO4S

37
C=CCC(=O)c1cc2c(c(S(N)(=O)=O)c1)C[C@H]2CCO C14H17NO4S
C 1.540 2.309 -1.586
C 1.495 -3.352 0.154
C 1.551 0.141 -0.375
H -3.456 1.428 1.999
H -0.962 -2.086 2.173
C -0.730 4.927 -0.757
H 1.415 3.921 -2.921
C 1.404 -4.675 0.896
C -1.276 0.256 -0.051
C 0.801 1.219 -0.876
H -1.157 2.109 -1.090
C 0.487 4.500 -1.088
H -1.617 4.553 -1.253
C 0.769 3.486 -2.160
H 1.709 -5.496 0.243
H 3.090 -4.654 1.867
O 2.751 2.271 -1.677
H -0.870 5.666 0.018
O -3.464 1.518 -0.535
N -3.235 0.478 1.735
O 2.160 -4.679 2.098
H 0.374 -4.862 1.200
C 0.845 -0.854 0.270
H -1.147 -2.910 0.609
H 2.623 0.139 -0.516
C -0.588 1.274 -0.711
C -0.602 -2.134 1.147
H -0.160 3.165 -2.630
H 0.928 -3.425 -0.778
S -3.022 0.324 0.113
O -3.550 -0.957 -0.228
H 2.536 -3.161 -0.123
C -0.535 -0.808 0.426
H -3.918 -0.190 2.064
H 1.355 4.891 -0.570
H 1.491 -2.142 1.933
C 0.966 -2.194 0.980

Harmonic vibrations (cm^-1): 20, 25, 42, 45, 50, 78, 85, 106, 113, 135, 155, 185, 195, 204, 251, 268, 278, 293, 306, 322, 354, 393, 400, 421, 436, 477, 482, 526, 550, 569, 582, 610, 640, 642, 678, 713, 744, 767, 827, 852, 868, 910, 912, 919, 927, 945, 947, 951, 962, 1000, 1023, 1049, 1054, 1094, 1097, 1099, 1111, 1130, 1149, 1185, 1197, 1202, 1214, 1223, 1236, 1259, 1270, 1293, 1321, 1324, 1338, 1357, 1382, 1400, 1404, 1420, 1446, 1458, 1466, 1480, 1483, 1496, 1516, 1590, 1627, 1644, 1688, 1737, 3016, 3031, 3060, 3063, 3066, 3089, 3096, 3118, 3123, 3141, 3160, 3205, 3232, 3237, 3533, 3648, 3844
Zero-point energy: 184.8 kcal/mol
Entropy at 298.15 K (vibrations below 60 cm^-1 counted as 60): 622.2 J/(mol K)
Rotational constants (GHz): 0.376, 0.210, 0.144

COC(=O)C/C=C/Cl, C5H7ClO2

15
COC(=O)C/C=C/Cl C5H7ClO2
C -1.210 2.535 -0.829
O -1.606 0.055 -0.071
C 1.299 -2.162 1.438
H -0.413 -2.364 0.251
H -1.698 2.628 0.137
H -1.938 2.207 -1.567
O -0.126 1.602 -0.750
C 0.718 -0.549 -0.335
C 0.471 -1.783 0.471
C -0.479 0.371 -0.351
Cl 1.050 -3.591 2.372
H 2.187 -1.615 1.716
H 0.919 -0.809 -1.378
H -0.761 3.475 -1.126
H 1.586 0.002 0.022

Harmonic vibrations (cm^-1): 24, 63, 124, 146, 172, 250, 257, 312, 358, 515, 590, 697, 787, 838, 920, 953, 974, 1027, 1118, 1185, 1190, 1220, 1246, 1279, 1317, 1386, 1462, 1480, 1497, 1509, 1688, 1801, 3040, 3068, 3112, 3151, 3184, 3200, 3206
Zero-point energy: 72.0 kcal/mol
Entropy at 298.15 K (vibrations below 60 cm^-1 counted as 60): 399.7 J/(mol K)
Rotational constants (GHz): 6.717, 0.559, 0.537

C=Cc1cc(C(=O)OC)nc(N)n1, C8H9N3O2

22
C=Cc1cc(C(=O)OC)nc(N)n1 C8H9N3O2
C -0.756 0.721 -1.447
N -1.081 0.690 -0.146
O 0.197 -0.643 2.876
C -1.945 0.492 3.849
H -2.868 1.045 3.976
H -1.294 1.607 -3.182
C 2.613 -1.098 -3.110
N -1.630 1.363 -2.270
H 2.985 -1.653 -1.116
C -0.239 0.016 0.631
C -0.528 -0.065 2.103
O -1.650 0.559 2.449
H 1.956 -0.585 -3.796
H -2.292 1.973 -1.828
C 0.899 -0.614 0.153
C 2.331 -1.137 -1.807
H 3.499 -1.576 -3.502
C 1.143 -0.508 -1.216
N 0.314 0.164 -2.020
H 1.555 -1.150 0.820
H -1.141 0.942 4.425
H -2.069 -0.542 4.158

Harmonic vibrations (cm^-1): 29, 70, 113, 122, 162, 192, 199, 200, 215, 301, 326, 385, 392, 434, 496, 510, 554, 590, 606, 627, 756, 784, 809, 813, 894, 901, 970, 984, 1012, 1014, 1030, 1078, 1138, 1173, 1186, 1218, 1250, 1263, 1326, 1384, 1452, 1471, 1484, 1491, 1497, 1506, 1598, 1627, 1644, 1686, 1779, 3066, 3148, 3160, 3180, 3184, 3234, 3260, 3613, 3746
Zero-point energy: 106.3 kcal/mol
Entropy at 298.15 K (vibrations below 60 cm^-1 counted as 60): 458.6 J/(mol K)
Rotational constants (GHz): 1.531, 0.486, 0.370

COCC[C@H](C(=O)O)c1ccc(F)cc1, C11H13FO3

28
COCC[C@H](C(=O)O)c1ccc(F)cc1 C11H13FO3
H 0.367 1.762 0.263
C -1.624 3.019 -0.757
H 0.257 0.408 2.323
C -0.793 -0.728 0.825
O -1.565 -2.952 1.093
O -0.304 -2.114 2.742
H -2.539 3.043 -1.343
C 1.154 -0.706 -2.448
O -1.681 1.880 0.069
H -0.468 2.651 1.549
C 0.341 -0.862 -0.171
C 2.423 -1.001 -1.986
H 0.992 -0.534 -3.501
F 3.435 -1.068 -2.867
C -0.534 1.779 0.889
C 0.113 -0.639 -1.527
H 3.693 -1.464 -0.333
H -1.555 3.934 -0.161
H -0.886 -0.400 -1.864
C 1.635 -1.159 0.258
C 2.687 -1.233 -0.648
H -0.763 2.974 -1.430
H -1.726 -0.660 0.268
C -0.636 0.513 1.707
H 1.823 -1.340 1.308
C -0.849 -1.972 1.678
H -1.490 0.583 2.382
H -1.508 -3.716 1.680

Harmonic vibrations (cm^-1): 29, 39, 41, 76, 81, 107, 144, 177, 184, 237, 286, 313, 330, 379, 418, 423, 432, 505, 528, 569, 611, 638, 665, 705, 733, 792, 832, 835, 854, 881, 914, 956, 981, 988, 1036, 1044, 1089, 1107, 1119, 1158, 1174, 1181, 1187, 1208, 1225, 1250, 1265, 1275, 1288, 1320, 1326, 1363, 1378, 1412, 1429, 1455, 1482, 1482, 1500, 1512, 1528, 1551, 1644, 1657, 1807, 2985, 2996, 3021, 3051, 3058, 3100, 3114, 3140, 3182, 3189, 3216, 3216, 3768
Zero-point energy: 141.8 kcal/mol
Entropy at 298.15 K (vibrations below 60 cm^-1 counted as 60): 509.8 J/(mol K)
Rotational constants (GHz): 0.648, 0.455, 0.314